Electron affinities of radicals (calculated, isolated molecules, 298.15 K, from a machine-learned potential, ±0.019 eV):

radical,anion,electron affinity (eV)
CCCC([NH])COC,CCCC([NH-])COC,0.964
CN(C)CCC[S],CN(C)CCC[S-],1.916
O=C[CH]CC(=O)O,O=C[CH-]CC(=O)O,2.894
O=CC[CH]C(=O)O,O=CC[CH-]C(=O)O,2.186
[O]C(=O)CCC=O,O=CCCC(=O)[O-],3.698